# Calculated tautomeric equilibria (isolated molecules, 298.15 K, machine-learned potential, ±2 kJ/mol)

| tautomer A | tautomer B | ΔH (A to B) (kJ/mol) | ΔG (A to B) (kJ/mol) | B at equilibrium (%) |
| --- | --- | --- | --- | --- |
| CC(=O)NCC=CCN(C)C | CC(O)=NCC=CCN(C)C | 49.2 | 56.1 | <1 |
| CC(=O)NCC=CCN(C)C | C=C(O)NCC=CCN(C)C | 103.4 | 103.6 | <1 |
| CC(=O)NCC=CCNC(C)=O | C=C(O)NCC=CCNC(=C)O | 219.1 | 221.2 | <1 |
| CC(=O)NCC=CCNC(C)=O | CC(O)=NCC=CCN=C(C)O | 103.7 | 109.8 | <1 |
| CC(=O)NCC=CCNC(C)=O | CC(=O)NCC=CCN=C(C)O | 64.3 | 67.4 | <1 |
| CC(=O)NCC=CCNC(C)=O | C=C(O)NCC=CCNC(C)=O | 117.0 | 120.2 | <1 |
| CC(=O)NCC=CCN[N+](=O)[O-] | C=C(O)NCC=CCN[N+](=O)[O-] | 117.8 | 116.3 | <1 |
| CC(=O)NCC=CCN[N+](=O)[O-] | CC(O)=NCC=CCN[N+](=O)[O-] | 67.1 | 67.2 | <1 |
| CC(=O)NCC=CCO[N+](=O)[O-] | C=C(O)NCC=CCO[N+](=O)[O-] | 107.1 | 107.8 | <1 |
| CC(=O)NCC=CCO[N+](=O)[O-] | CC(O)=NCC=CCO[N+](=O)[O-] | 56.0 | 54.6 | <1 |